Conformers, calculated (isolated molecules, atoms numbered as in the SMILES, hydrogens last, ±0.004 eV):

NC/C(C=O)=N\O:

conformer,shape,energy above the lowest (eV)
1,H8-N1-C2-C3 56°; N1-C2-C3-C4 105°; C2-C3-C4-O5 -1°; C3-N6-O7-H13 -179°,0.000
2,H8-N1-C2-C3 -170°; N1-C2-C3-C4 111°; C2-C3-C4-O5 2°; C3-N6-O7-H13 -179°,0.030
3,H8-N1-C2-C3 -72°; N1-C2-C3-C4 59°; C2-C3-C4-O5 4°; C3-N6-O7-H13 179°,0.032
4,H8-N1-C2-C3 174°; N1-C2-C3-C4 -94°; C2-C3-C4-O5 -170°; C3-N6-O7-H13 179°,0.285

COC(=O)CC(=O)O[C@@H](C)CC(=O)OC:

conformer,shape,energy above the lowest (eV)
1,C1-O2-C3-O4 0°; O2-C3-C5-C6 179°; C3-C5-C6-O7 98°; C5-C6-O8-C9 174°; C6-O8-C9-C10 160°,0.000
2,C1-O2-C3-O4 1°; O2-C3-C5-C6 -171°; C3-C5-C6-O7 -109°; C5-C6-O8-C9 -178°; C6-O8-C9-C10 144°,0.005
3,C1-O2-C3-O4 0°; O2-C3-C5-C6 175°; C3-C5-C6-O7 101°; C5-C6-O8-C9 173°; C6-O8-C9-C10 161°,0.038
4,C1-O2-C3-O4 0°; O2-C3-C5-C6 -174°; C3-C5-C6-O7 -105°; C5-C6-O8-C9 179°; C6-O8-C9-C10 161°,0.057

C=CCCOC(=O)OCC#CC:

conformer,shape,energy above the lowest (eV)
1,C1-C2-C3-C4 -115°; C2-C3-C4-O5 -178°; C3-C4-O5-C6 81°; C4-O5-C6-O7 1°; O5-C6-O8-C9 176°,0.000
2,C1-C2-C3-C4 114°; C2-C3-C4-O5 -180°; C3-C4-O5-C6 -82°; C4-O5-C6-O7 -2°; O5-C6-O8-C9 179°,0.009
3,C1-C2-C3-C4 -120°; C2-C3-C4-O5 -64°; C3-C4-O5-C6 177°; C4-O5-C6-O7 0°; O5-C6-O8-C9 176°,0.010
4,C1-C2-C3-C4 -115°; C2-C3-C4-O5 -174°; C3-C4-O5-C6 -82°; C4-O5-C6-O7 -2°; O5-C6-O8-C9 179°,0.014
5,C1-C2-C3-C4 119°; C2-C3-C4-O5 64°; C3-C4-O5-C6 -179°; C4-O5-C6-O7 0°; O5-C6-O8-C9 180°,0.014

COC(=O)CN(C)[C@@H]1C[C@@H]2CC[C@@H]2O1:

conformer,shape,energy above the lowest (eV)
1,C1-O2-C3-O4 7°; O2-C3-C5-N6 65°; C3-C5-N6-C7 -79°; C5-N6-C8-C9 51°,0.000
2,C1-O2-C3-O4 0°; O2-C3-C5-N6 179°; C3-C5-N6-C7 72°; C5-N6-C8-C9 -52°,0.026
3,C1-O2-C3-O4 -4°; O2-C3-C5-N6 -122°; C3-C5-N6-C7 -64°; C5-N6-C8-C9 63°,0.037
4,C1-O2-C3-O4 1°; O2-C3-C5-N6 -179°; C3-C5-N6-C7 75°; C5-N6-C8-C9 68°,0.044
5,C1-O2-C3-O4 0°; O2-C3-C5-N6 -180°; C3-C5-N6-C7 -161°; C5-N6-C8-C9 -167°,0.058